Conformers, calculated (gas phase, atoms numbered as in the SMILES, hydrogens last, from a machine-learned potential, ±0.1 kcal/mol)

CC(=O)N[C@@]1(/C=N/O)CCC[C@H](S(N)(=O)=O)C1:

conformer: shape, energy above the lowest (kcal/mol)
1: C1-C2-N4-C5 173°; C2-N4-C5-C6 -61°; N4-C5-C6-N7 -123°; C6-N7-O8-H23 -180°; C11-C12-S13-N14 -64°; N4 on C5 axial; C6 on C5 equatorial; S13 on C12 equatorial, 0.00
2: C1-C2-N4-C5 -174°; C2-N4-C5-C6 69°; N4-C5-C6-N7 124°; C6-N7-O8-H23 -179°; C11-C12-S13-N14 176°; N4 on C5 axial; C6 on C5 equatorial; S13 on C12 equatorial, 0.38
3: C1-C2-N4-C5 174°; C2-N4-C5-C6 -61°; N4-C5-C6-N7 -122°; C6-N7-O8-H23 179°; C11-C12-S13-N14 175°; N4 on C5 axial; C6 on C5 equatorial; S13 on C12 equatorial, 0.47
4: C1-C2-N4-C5 -165°; C2-N4-C5-C6 62°; N4-C5-C6-N7 15°; C6-N7-O8-H23 176°; C11-C12-S13-N14 175°; N4 on C5 axial; C6 on C5 equatorial; S13 on C12 equatorial, 0.76
5: C1-C2-N4-C5 176°; C2-N4-C5-C6 -56°; N4-C5-C6-N7 159°; C6-N7-O8-H23 177°; C11-C12-S13-N14 174°; N4 on C5 axial; C6 on C5 equatorial; S13 on C12 equatorial, 1.73

CC(=O)N[C@@]1(/C=N\O)CCC[C@H](S(N)(=O)=O)C1:

1: C1-C2-N4-C5 -167°; C2-N4-C5-C6 51°; N4-C5-C6-N7 52°; C6-N7-O8-H23 179°; C11-C12-S13-N14 175°; N4 on C5 axial; C6 on C5 equatorial; S13 on C12 equatorial, 0.00
2: C1-C2-N4-C5 -167°; C2-N4-C5-C6 87°; N4-C5-C6-N7 51°; C6-N7-O8-H23 179°; C11-C12-S13-N14 174°; N4 on C5 axial; C6 on C5 equatorial; S13 on C12 equatorial; hydrogen bond N4-H···O8 2.21 Å, 0.20
3: C1-C2-N4-C5 178°; C2-N4-C5-C6 59°; N4-C5-C6-N7 178°; C6-N7-O8-H23 178°; C11-C12-S13-N14 175°; N4 on C5 axial; C6 on C5 equatorial; S13 on C12 equatorial, 0.88
4: C1-C2-N4-C5 174°; C2-N4-C5-C6 -59°; N4-C5-C6-N7 -175°; C6-N7-O8-H23 179°; C11-C12-S13-N14 60°; N4 on C5 axial; C6 on C5 equatorial; S13 on C12 equatorial, 1.45
5: C1-C2-N4-C5 -180°; C2-N4-C5-C6 -60°; N4-C5-C6-N7 -175°; C6-N7-O8-H23 180°; C11-C12-S13-N14 175°; N4 on C5 axial; C6 on C5 equatorial; S13 on C12 equatorial, 1.61

C[C@@H]1CS[C@@H](S)[C@@](/C=C\[C@@]23CNCCCC[C@H]2CNO3)([C@@H](O)F)C1:

1: S4-C5-S6-H32 -70°; C5-C7-C8-C9 -136°; C8-C9-C10-C11 75°; C5-C7-C21-O22 172°; C7-C21-O22-H51 -170°; C1 on C2 equatorial; S6 on C5 equatorial; C8 on C7 equatorial; C21 on C7 axial; hydrogen bond N19-H···O22 2.26 Å, 0.00
2: S4-C5-S6-H32 -26°; C5-C7-C8-C9 -171°; C8-C9-C10-C11 98°; C5-C7-C21-O22 -53°; C7-C21-O22-H51 -170°, 0.09
3: S4-C5-S6-H32 -33°; C5-C7-C8-C9 67°; C8-C9-C10-C11 106°; C5-C7-C21-O22 72°; C7-C21-O22-H51 -156°, 0.15
4: S4-C5-S6-H32 -179°; C5-C7-C8-C9 67°; C8-C9-C10-C11 105°; C5-C7-C21-O22 69°; C7-C21-O22-H51 -175°, 0.34
5: S4-C5-S6-H32 -62°; C5-C7-C8-C9 70°; C8-C9-C10-C11 95°; C5-C7-C21-O22 76°; C7-C21-O22-H51 55°, 2.93

C[C@@H]1CS[C@@H](S)[C@](/C=C/[C@]23CNCCCC[C@@H]2CNO3)([C@@H](O)F)C1:

1: S4-C5-S6-H32 -44°; C5-C7-C8-C9 140°; C8-C9-C10-C11 -139°; C5-C7-C21-O22 70°; C7-C21-O22-H51 56°; C1 on C2 axial; S6 on C5 axial; C8 on C7 equatorial; C21 on C7 axial, 0.00
2: S4-C5-S6-H32 168°; C5-C7-C8-C9 -39°; C8-C9-C10-C11 -139°; C5-C7-C21-O22 60°; C7-C21-O22-H51 -164°; C1 on C2 axial; S6 on C5 axial; C8 on C7 equatorial; C21 on C7 axial, 2.44
3: S4-C5-S6-H32 176°; C5-C7-C8-C9 134°; C8-C9-C10-C11 78°; C5-C7-C21-O22 65°; C7-C21-O22-H51 -167°; C1 on C2 axial; S6 on C5 axial; C8 on C7 equatorial; C21 on C7 axial, 5.49
4: S4-C5-S6-H32 -38°; C5-C7-C8-C9 132°; C8-C9-C10-C11 -126°; C5-C7-C21-O22 -180°; C7-C21-O22-H51 -51°; C1 on C2 axial; S6 on C5 axial; C8 on C7 equatorial; C21 on C7 axial, 9.45

C=C[C@@H]1CC[C@@H](OC(C)=O)C[C@H]1N(C)C:

1: C1-C2-C3-C4 -105°; C5-C6-O7-C8 -158°; C6-O7-C8-C9 -179°; C11-C12-N13-C14 59°; C2 on C3 equatorial; O7 on C6 equatorial; N13 on C12 equatorial, 0.00
2: C1-C2-C3-C4 1°; C5-C6-O7-C8 -158°; C6-O7-C8-C9 -179°; C11-C12-N13-C14 54°; C2 on C3 equatorial; O7 on C6 equatorial; N13 on C12 equatorial, 0.46
3: C1-C2-C3-C4 1°; C5-C6-O7-C8 -82°; C6-O7-C8-C9 179°; C11-C12-N13-C14 54°; C2 on C3 equatorial; O7 on C6 equatorial; N13 on C12 equatorial, 0.59
4: C1-C2-C3-C4 -109°; C5-C6-O7-C8 -81°; C6-O7-C8-C9 -179°; C11-C12-N13-C14 -150°; C2 on C3 equatorial; O7 on C6 equatorial; N13 on C12 equatorial, 1.24
5: C1-C2-C3-C4 -109°; C5-C6-O7-C8 -155°; C6-O7-C8-C9 -179°; C11-C12-N13-C14 -149°; C2 on C3 equatorial; O7 on C6 equatorial; N13 on C12 equatorial, 1.40

C=C[C@@H]1CC[C@H](OC(C)=O)C[C@@H]1N(C)C:

1: C1-C2-C3-C4 -101°; C5-C6-O7-C8 157°; C6-O7-C8-C9 180°; C11-C12-N13-C14 57°; C2 on C3 axial; O7 on C6 equatorial; N13 on C12 equatorial, 0.00
2: C1-C2-C3-C4 -16°; C5-C6-O7-C8 157°; C6-O7-C8-C9 179°; C11-C12-N13-C14 177°; C2 on C3 axial; O7 on C6 equatorial; N13 on C12 equatorial, 0.14
3: C1-C2-C3-C4 138°; C5-C6-O7-C8 157°; C6-O7-C8-C9 -179°; C11-C12-N13-C14 67°; C2 on C3 axial; O7 on C6 equatorial; N13 on C12 equatorial, 0.87
4: C1-C2-C3-C4 138°; C5-C6-O7-C8 81°; C6-O7-C8-C9 -180°; C11-C12-N13-C14 -172°; C2 on C3 axial; O7 on C6 equatorial; N13 on C12 equatorial, 0.99
5: C1-C2-C3-C4 -106°; C5-C6-O7-C8 82°; C6-O7-C8-C9 -179°; C11-C12-N13-C14 -56°; C2 on C3 axial; O7 on C6 equatorial; N13 on C12 equatorial, 1.38